Conformers, calculated (isolated molecules, atoms numbered as in the SMILES, hydrogens last, ±0.1 kcal/mol)

CN(C)c1cccc(NCc2ccccc2)c1

conformer: shape | ΔE (kcal/mol)
- 1: C1-N2-C4-C5 -160°; C7-C8-N9-C10 -161°; C8-N9-C10-C11 -80°; N9-C10-C11-C12 153° | 0.00
- 2: C1-N2-C4-C5 159°; C7-C8-N9-C10 -169°; C8-N9-C10-C11 59°; N9-C10-C11-C12 26° | 0.58
- 3: C1-N2-C4-C5 -163°; C7-C8-N9-C10 -164°; C8-N9-C10-C11 174°; N9-C10-C11-C12 68° | 0.99
- 4: C1-N2-C4-C5 -19°; C7-C8-N9-C10 -20°; C8-N9-C10-C11 -172°; N9-C10-C11-C12 -71° | 1.06

ONc1nnoc1Br

- 1: H9-O1-N2-C3 122°; O1-N2-C3-N4 97° | 0.00
- 2: H9-O1-N2-C3 117°; O1-N2-C3-N4 -78° | 0.17

O=C(O)c1cc([C@@H](Oc2nc(Br)c[nH]2)OC(F)(F)F)sn1

- 1: O1-C2-O3-H22 -180°; O1-C2-C4-C5 0°; C5-C6-C7-O8 -112°; C6-C7-O8-C9 -84°; C7-O8-C9-N10 6°; hydrogen bond O3-H···N21 2.09 Å | 0.00
- 2: O1-C2-O3-H22 180°; O1-C2-C4-C5 0°; C5-C6-C7-O8 74°; C6-C7-O8-C9 -93°; C7-O8-C9-N10 5°; hydrogen bond O3-H···N21 2.09 Å | 0.79
- 3: O1-C2-O3-H22 0°; O1-C2-C4-C5 0°; C5-C6-C7-O8 83°; C6-C7-O8-C9 -90°; C7-O8-C9-N10 1° | 2.01
- 4: O1-C2-O3-H22 180°; O1-C2-C4-C5 0°; C5-C6-C7-O8 116°; C6-C7-O8-C9 -160°; C7-O8-C9-N10 18°; hydrogen bond O3-H···N21 2.10 Å | 2.34

N#Cc1ccc(CSSCC2CC2)cc1

- 1: C5-C6-C7-S8 76°; C6-C7-S8-S9 58°; C7-S8-S9-C10 -91°; S8-S9-C10-C11 -177°; S9-C10-C11-C12 -148° | 0.00
- 2: C5-C6-C7-S8 100°; C6-C7-S8-S9 -59°; C7-S8-S9-C10 91°; S8-S9-C10-C11 -178°; S9-C10-C11-C12 -80° | 0.66
- 3: C5-C6-C7-S8 101°; C6-C7-S8-S9 -61°; C7-S8-S9-C10 92°; S8-S9-C10-C11 64°; S9-C10-C11-C12 149° | 0.71
- 4: C5-C6-C7-S8 108°; C6-C7-S8-S9 -68°; C7-S8-S9-C10 104°; S8-S9-C10-C11 -88°; S9-C10-C11-C12 -80° | 1.16
- 5: C5-C6-C7-S8 78°; C6-C7-S8-S9 61°; C7-S8-S9-C10 92°; S8-S9-C10-C11 -61°; S9-C10-C11-C12 -146° | 1.52

Fc1cnc(C(F)F)cc1S

- 1: N4-C5-C6-F7 139°; C9-C10-S11-H15 -178° | 0.00
- 2: N4-C5-C6-F7 122°; C9-C10-S11-H15 180° | 0.00
- 3: N4-C5-C6-F7 59°; C9-C10-S11-H15 -179° | 2.62

CC(=O)c1cc(S(C)(=O)=O)no1

- 1: C1-C2-C4-C5 -179°; C5-C6-S7-C8 -180° | 0.00
- 2: C1-C2-C4-C5 -179°; C5-C6-S7-C8 -155° | 0.08
- 3: C1-C2-C4-C5 0°; C5-C6-S7-C8 180° | 1.47